# Calculated heats of reaction (isolated molecules, 298.15 K, machine-learned potential, ±3 kJ/mol)

reaction,reaction enthalpy (kJ/mol)
CSC=CCN + BrBr = CSC(Br)C(Br)CN,-114.3
C=Cc1cc(CC)cc(CC)n1 + Br = CCc1cc(CC)nc(C(C)Br)c1,-68.5
O=C(O)C1COC(Cc2ccccc2)C1 + CO = COC(=O)C1COC(Cc2ccccc2)C1 + O,-23.1
O=C(O)C1CC(=O)N(S)C1 = O=C1CCCN1S + O=C=O,-29.2
O=C(O)CC(O)Cl + C = CC(=O)O + CC(O)Cl,10.4
CN(C)C1CC(Cc2ccccc2)CO1 + O[N+](=O)[O-] = CN(C)C1CC(Cc2ccccc2[N+](=O)[O-])CO1 + O,-116.3